**Tautomeric equilibria (calculated, isolated molecules, 298.15 K, from a machine-learned potential, ±0.018 eV)**

tautomer A	tautomer B	ΔH (A to B) (eV)	ΔG (A to B) (eV)	B at equilibrium (%)
C=CC(Br)OC(=C)O	C=CC(Br)OC(C)=O	-1.110	-1.129	>99
C=CC(C#N)OC(=C)O	C=CC(C#N)OC(C)=O	-1.144	-1.170	>99
C=CC(C=C)OC(=C)O	C=CC(C=C)OC(C)=O	-1.143	-1.177	>99
C=CC(CC)OC(=C)O	C=CC(CC)OC(C)=O	-1.137	-1.177	>99
C=CC(CN)OC(=C)O	C=CC(CN)OC(C)=O	-1.054	-1.126	>99
C=CC(F)OC(O)=CF	C=CC(F)OC(=O)CF	-1.066	-1.077	>99